## Computed tautomeric equilibria (gas phase, 298.15 K, from a machine-learned potential, ±0.016 eV)

tautomer A	tautomer B	ΔH (A to B) (eV)	ΔG (A to B) (eV)
C=C(O)c1cnno1	CC(=O)c1cnno1	-0.408	-0.433